# Calculated bonds broken and formed (gas phase, 298.15 K, bond dissociation enthalpies in kcal/mol, ±0.5 kcal/mol)

C=CCOC=C[Si](C)(C)C + hydrogen bromide (Br) → C=CC(Br)OC=C[Si](C)(C)C + hydrogen ([H][H]); broken C-H in C=CCOC=C[Si](C)(C)C 82.7, Br-H in hydrogen bromide (Br) 87.2; formed C-Br in C=CC(Br)OC=C[Si](C)(C)C 54.4, H-H in hydrogen ([H][H]) 104.1; ΔH 169.9 - 158.5 = 11.4 kcal/mol